Geometry and vibrations (calculated, isolated molecules, Å, at the energy minimum)

O=C(O)CC(=O)c1cccc([N+](=O)[O-])c1, C9H7NO5:

22
C9H7NO5
H -1.021 0.055 3.676
C -0.495 0.156 2.740
O -0.348 -1.085 -3.737
C 0.346 -0.994 -2.588
C 0.770 0.428 -2.325
H 2.586 0.636 1.398
N -2.652 -0.121 1.592
C -0.585 0.209 0.312
H 1.450 0.411 3.600
H -0.575 -2.017 -3.851
C 1.519 0.481 1.459
H 1.427 0.746 -3.132
O -3.247 -0.176 0.526
H -1.194 0.143 -0.575
H -0.115 1.065 -2.347
O 0.590 -1.937 -1.885
O 2.715 0.810 -1.033
C 0.792 0.410 0.269
C -1.198 0.088 1.548
C 1.529 0.563 -1.021
C 0.880 0.355 2.684
O -3.174 -0.226 2.690

Harmonic vibrations (cm^-1): 22, 30, 46, 55, 114, 146, 168, 189, 277, 332, 355, 410, 428, 453, 463, 520, 553, 587, 620, 660, 671, 684, 731, 762, 796, 834, 898, 905, 931, 962, 974, 1018, 1019, 1074, 1107, 1131, 1162, 1179, 1196, 1286, 1303, 1337, 1349, 1387, 1405, 1457, 1465, 1518, 1593, 1632, 1666, 1754, 1819, 3073, 3131, 3203, 3218, 3232, 3237, 3764
Zero-point energy: 408.5 kJ/mol
Entropy at 298.15 K (vibrations below 60 cm^-1 counted as 60): 482.2 J/(mol K)
Rotational constants (GHz): 0.875, 0.431, 0.312

CC(=O)O[C@@H](N)CCCl, C5H10ClNO2:

19
C5H10ClNO2
Cl 1.126 -0.219 3.419
H -2.128 0.065 0.150
H -0.731 -1.885 0.707
C 0.018 -1.208 1.128
C 0.844 0.689 -3.063
H -1.515 1.592 0.247
H -0.150 -2.146 3.062
O 0.342 2.141 -1.213
O 0.261 -0.087 -0.924
H 1.600 -0.092 -3.077
N -1.450 0.654 0.613
H 0.568 0.868 0.878
H 1.203 1.581 -3.563
C 0.467 1.024 -1.651
H 1.000 -1.617 0.893
C -0.130 0.145 0.466
C -0.179 -1.153 2.626
H -1.112 -0.661 2.884
H -0.035 0.310 -3.583

Harmonic vibrations (cm^-1): 43, 54, 69, 111, 128, 176, 246, 307, 353, 395, 431, 501, 544, 613, 663, 694, 821, 833, 912, 941, 987, 1010, 1038, 1068, 1073, 1146, 1188, 1233, 1290, 1316, 1337, 1356, 1401, 1421, 1458, 1480, 1481, 1488, 1489, 1666, 1788, 3036, 3065, 3101, 3111, 3129, 3142, 3168, 3181, 3522, 3618
Zero-point energy: 410.4 kJ/mol
Entropy at 298.15 K (vibrations below 60 cm^-1 counted as 60): 429.3 J/(mol K)
Rotational constants (GHz): 2.840, 0.598, 0.589

O=C=C(C[C@@H]1CO1)c1ccc(C(F)(F)F)cc1, C12H9F3O2:

26
C12H9F3O2
H 0.444 0.747 4.021
C -2.493 -0.860 -3.158
C 1.595 -0.175 0.851
C -0.100 -0.519 -2.504
H -2.781 -0.898 -0.472
C 0.281 2.059 2.277
F -2.029 -1.412 -4.284
C -0.772 -0.558 0.191
C 2.808 0.211 0.485
C 0.563 -0.360 -0.176
H 0.262 2.038 1.195
C 0.879 -0.345 -1.543
H 0.629 -1.163 2.470
C -1.424 -0.720 -2.120
H 1.906 -0.206 -1.858
O 3.872 0.532 0.158
F -3.015 0.330 -3.498
C -1.756 -0.739 -0.773
C 1.328 -0.337 2.327
H 2.246 -0.624 2.843
F -3.510 -1.617 -2.730
O 1.593 2.073 2.851
H -1.053 -0.566 1.233
H 0.163 -0.510 -3.551
C 0.795 0.902 3.006
H -0.432 2.714 2.759

Harmonic vibrations (cm^-1): 7, 31, 49, 54, 90, 97, 116, 168, 192, 246, 298, 313, 358, 391, 409, 421, 427, 504, 510, 534, 585, 596, 618, 646, 694, 726, 750, 778, 802, 844, 850, 861, 915, 971, 986, 987, 1006, 1032, 1075, 1097, 1107, 1139, 1168, 1174, 1174, 1205, 1216, 1238, 1281, 1295, 1321, 1349, 1360, 1362, 1407, 1436, 1457, 1485, 1531, 1563, 1619, 1665, 2173, 3046, 3090, 3119, 3127, 3172, 3197, 3211, 3213, 3216
Zero-point energy: 491.4 kJ/mol
Entropy at 298.15 K (vibrations below 60 cm^-1 counted as 60): 521.2 J/(mol K)
Rotational constants (GHz): 1.012, 0.218, 0.196

C[Si](C)(C)[C@@H]1O[C@@H]2C[C@@H]2CN1CO, C9H19NO2Si:

32
C9H19NO2Si
C 0.310 -0.413 -0.229
C -1.673 1.797 -1.181
H -1.046 -2.656 3.268
C -0.848 -0.501 -2.986
H 0.876 -1.245 -0.671
H 1.563 2.388 -1.574
H 1.132 -2.971 2.131
H -1.185 0.032 -3.876
H 0.575 2.106 0.557
C -0.629 -2.066 1.173
H -0.056 -1.187 -3.289
Si -0.254 0.690 -1.679
H -1.169 0.835 1.547
C 1.205 1.667 -2.309
H -0.963 -3.013 0.768
H 0.937 2.213 -3.215
H -2.500 1.198 -0.797
C 0.676 1.379 1.366
C 1.612 -0.872 1.737
H -1.404 2.531 -0.422
C 0.645 -2.018 1.973
H 2.530 -1.299 1.326
H 1.868 -0.381 2.675
O -0.540 1.309 2.102
C -0.690 -1.844 2.652
H 1.420 1.745 2.070
H -2.036 2.341 -2.055
H -1.682 -1.093 -2.610
O -0.908 -0.978 0.329
H -0.945 -0.849 2.983
N 1.141 0.152 0.792
H 2.036 1.004 -2.553

Harmonic vibrations (cm^-1): 59, 86, 94, 129, 132, 150, 156, 163, 168, 181, 190, 218, 228, 256, 294, 336, 393, 430, 461, 495, 536, 607, 641, 683, 691, 703, 708, 727, 765, 773, 812, 817, 855, 867, 869, 882, 898, 919, 980, 1010, 1032, 1040, 1064, 1074, 1124, 1131, 1171, 1187, 1201, 1239, 1271, 1288, 1292, 1298, 1324, 1348, 1370, 1384, 1393, 1413, 1415, 1449, 1458, 1460, 1463, 1469, 1470, 1480, 1488, 1498, 1522, 2970, 3024, 3029, 3029, 3030, 3045, 3086, 3108, 3109, 3111, 3114, 3118, 3119, 3123, 3146, 3151, 3168, 3248, 3773
Zero-point energy: 721.8 kJ/mol
Entropy at 298.15 K (vibrations below 60 cm^-1 counted as 60): 514.8 J/(mol K)
Rotational constants (GHz): 1.119, 0.537, 0.487

C[Si](C)(C)[C@@H]1O[C@H]2C[C@H]2CN1CO, C9H19NO2Si:

32
C9H19NO2Si
H -2.528 0.330 1.615
C -2.276 -2.227 0.637
C 2.662 -1.085 1.113
H 1.531 2.751 0.723
H 1.822 1.224 -2.057
C -2.420 0.384 0.530
H -1.791 -2.081 1.591
H 2.446 -2.031 0.614
C -0.095 -0.154 0.393
H -3.635 -1.034 -0.669
H -0.243 -0.572 1.398
H 3.385 0.596 -1.542
H -1.690 -2.353 -1.497
C -1.561 -1.774 -0.595
C 2.308 0.422 -1.501
H 1.665 1.838 2.222
O -1.263 0.972 -2.174
N -1.073 0.883 0.239
H 2.369 -1.181 2.159
H 2.102 -0.518 -2.014
C -2.723 -0.973 -0.093
Si 1.753 0.313 0.277
H -1.685 2.476 -0.918
H -0.725 0.173 -2.175
C -0.969 1.657 -0.966
H 3.102 2.138 1.244
H 0.038 2.077 -1.005
H 3.741 -0.925 1.082
H -2.881 -3.119 0.566
H -3.135 1.118 0.163
O -0.264 -1.237 -0.562
C 2.035 1.910 1.198

Harmonic vibrations (cm^-1): 54, 77, 95, 112, 129, 139, 144, 160, 169, 188, 203, 216, 230, 262, 292, 350, 391, 396, 470, 504, 556, 607, 640, 683, 698, 704, 720, 727, 765, 774, 801, 819, 850, 868, 869, 876, 892, 921, 961, 1001, 1016, 1031, 1048, 1087, 1111, 1129, 1170, 1174, 1193, 1240, 1272, 1288, 1292, 1298, 1324, 1350, 1372, 1379, 1389, 1406, 1419, 1446, 1457, 1459, 1463, 1468, 1470, 1479, 1488, 1498, 1521, 2975, 3028, 3030, 3030, 3030, 3045, 3101, 3109, 3109, 3111, 3111, 3117, 3120, 3122, 3138, 3175, 3187, 3230, 3783
Zero-point energy: 721.4 kJ/mol
Entropy at 298.15 K (vibrations below 60 cm^-1 counted as 60): 517.3 J/(mol K)
Rotational constants (GHz): 1.060, 0.556, 0.484

C#CCCN=C, C5H7N:

13
C5H7N
H -1.804 0.225 -1.267
H -1.479 -1.748 0.088
H 1.146 2.730 -0.327
C -0.998 -0.826 0.415
C 0.772 1.770 -0.665
C 0.285 -1.144 1.038
C 1.363 -1.387 1.518
H -0.134 -0.335 -1.505
C -0.833 0.108 -0.786
H 1.430 1.150 -1.278
N -0.398 1.415 -0.333
H 2.304 -1.607 1.957
H -1.652 -0.351 1.145

Harmonic vibrations (cm^-1): 72, 113, 192, 331, 355, 488, 531, 642, 654, 722, 843, 874, 1028, 1051, 1055, 1081, 1201, 1264, 1271, 1363, 1381, 1474, 1489, 1509, 1705, 2177, 2995, 3028, 3057, 3092, 3105, 3172, 3464
Zero-point energy: 279.8 kJ/mol
Entropy at 298.15 K (vibrations below 60 cm^-1 counted as 60): 338.3 J/(mol K)
Rotational constants (GHz): 5.978, 2.672, 1.999